## Calculated reaction energies (gas phase, 298.15 K, ±2 kJ/mol)

reaction: reaction enthalpy (kJ/mol); ΔG (kJ/mol)
- O=C1CC(=O)NC(=O)N1 + ClCl -> O=C1NC(=O)C(Cl)C(=O)N1 + Cl: -84.9; -82.7
- C#CC1CC1=O + [H][H] -> C=CC1CC1=O: -174.3; -137.4
- C#CC1CC1=O + C -> C#C + CC1CC1=O: 22.7; 22.6
- C#CC1CC1=O + CO -> C#CC1CC1(O)OC: -98.2; -44.1
- C#CC1CC1=O + C#N -> C#CC1CC1(O)C#N: -112.5; -66.0
- C#CC1CC1=O + O -> C#CC1CC1(O)O: -77.7; -28.9
- C#CC1CC1=O + ClCl -> C#CC1C(=O)C1Cl + Cl: -100.0; -99.2
- C#CC1CC1=O + NO -> C#CC1CC1=NO + O: -48.7; -43.3
- C#CC1CC1=O + [H][H] -> C#CC1CC1O: -130.4; -92.6
- C#CCC1CC1=O + [H][H] -> C#CCC1CC1O: -126.5; -87.5
- C#CCC1CC1=O + NO -> C#CCC1CC1=NO + O: -52.3; -46.2
- C#CCC1CC1=O + CN -> C#CCC1CC1=NC + O: -24.5; -18.9
- C#CCC1CC1=O + ClCl -> C#CCC1C(=O)C1Cl + Cl: -103.7; -101.6
- C#CCC1CC1=O + ClCl -> C#CCC1(Cl)CC1=O + Cl: -113.3; -110.1
- C#CCC1CC1=O + C -> C#C + CCC1CC1=O: 24.5; 25.2
- C#CCC1CC1=O + CO -> C#CCC1CC1(O)OC: -94.2; -39.0
- C#CCC1CC1=O + [H][H] -> C=CCC1CC1=O: -171.0; -132.5